Computed electron affinities of radicals (isolated molecules, 298.15 K, ±2 kJ/mol)

radical: anion | electron affinity (kJ/mol)
O=Cc1ccnc([S])n1: O=Cc1ccnc([S-])n1 | 299.5
[O]c1nccc(C=O)n1: O=Cc1ccnc([O-])n1 | 351.1
[O]c1ccnc(C=O)n1: O=Cc1nccc([O-])n1 | 373.0